Reaction enthalpies from bond strengths (computed, isolated molecules, 298.15 K, bond dissociation enthalpies in kJ/mol, ±2 kJ/mol)

C=CC(=O)CC1CO1 + chlorine, ClCl -> hydrogen chloride, Cl + O=C(C=CCl)CC1CO1; broken H-C in C=CC(=O)CC1CO1 463.5, Cl-Cl in chlorine, ClCl 242.0; formed H-Cl in hydrogen chloride, Cl 431.1, C-Cl in O=C(C=CCl)CC1CO1 396.4; ΔH 705.5 - 827.5 = -122.0 kJ/mol

O=Cc1nc(C2CC2)co1 + ammonia, N -> formamide, NC=O + c1nc(C2CC2)co1; broken C-C in O=Cc1nc(C2CC2)co1 417.7, N-H in ammonia, N 448.6; formed C-N in formamide, NC=O 416.0, C-H in c1nc(C2CC2)co1 489.5; ΔH 866.3 - 905.5 = -39.2 kJ/mol

Cc1cnsc1C(F)(F)CC(=O)C1CCCCC1 + chlorine, ClCl -> hydrogen chloride, Cl + Cc1c(Cl)nsc1C(F)(F)CC(=O)C1CCCCC1; broken H-C in Cc1cnsc1C(F)(F)CC(=O)C1CCCCC1 464.4, Cl-Cl in chlorine, ClCl 242.0; formed H-Cl in hydrogen chloride, Cl 431.1, C-Cl in Cc1c(Cl)nsc1C(F)(F)CC(=O)C1CCCCC1 395.9; ΔH 706.4 - 827.0 = -120.6 kJ/mol

OC=Cc1ccc(Cl)cc1 + hydrogen, [H][H] -> OC=Cc1ccccc1 + hydrogen chloride, Cl; broken C-Cl in OC=Cc1ccc(Cl)cc1 406.1, H-H in hydrogen, [H][H] 435.4; formed C-H in OC=Cc1ccccc1 472.9, Cl-H in hydrogen chloride, Cl 431.1; ΔH 841.5 - 904.0 = -62.5 kJ/mol